Bond strengths of COC(=O)c1ccc(C(F)(F)F)nn1, calculated (gas phase, 298.15 K, machine-learned potential, ±0.6 kcal/mol)

bond,radicals formed,bond dissociation enthalpy (kcal/mol)
C-F,COC(=O)c1ccc([C](F)F)nn1 + fluorine atom ([F]),117.3
C-H,COC(=O)c1[c]cc(C(F)(F)F)nn1 + hydrogen atom ([H]),114.4
C-H,COC(=O)c1c[c]c(C(F)(F)F)nn1 + hydrogen atom ([H]),113.2
C-C,COC(=O)c1cc[c]nn1 + F[C](F)F,103.8
C-O,methoxy radical (C[O]) + O=[C]c1ccc(C(F)(F)F)nn1,101.9
C-C,CO[C]=O + FC(F)(F)c1cc[c]nn1,101.4
C-H,[CH2]OC(=O)c1ccc(C(F)(F)F)nn1 + hydrogen atom ([H]),99.7
C-O,methyl radical ([CH3]) + [O]C(=O)c1ccc(C(F)(F)F)nn1,89.8